**Calculated geometry (gas phase, Å, at the energy minimum)**

26
C11H14S
C -0.4953 1.2816 0.9710
C -2.0789 3.1351 0.3617
C -0.2469 4.0264 -1.3569
C 1.7469 -3.3508 1.2451
H 1.7216 -1.7558 -1.8515
H 2.3689 -4.0051 1.8382
C -1.0774 3.6289 -0.5793
C 0.0649 -1.6291 -0.3848
C -0.2768 -0.8174 -1.5996
H 2.3913 -1.6161 2.2230
H 0.2674 1.6982 0.3224
H -1.2668 -0.9246 -2.0148
S -0.0327 -0.1098 1.9257
H 0.1366 0.1778 -1.6714
H -2.4436 1.4385 1.7215
C 0.9387 -1.0373 0.6822
H 0.4762 4.3898 -2.0437
H 1.1305 -3.8021 0.4810
H -0.7093 -2.2883 -0.0154
C 1.7584 -2.0347 1.4489
H 1.6172 -0.3060 0.2290
H -3.0134 2.9621 -0.1769
H -2.2944 3.9179 1.0930
C -1.6861 1.8705 1.0787
H 0.3301 -2.8725 -2.2115
C 0.6729 -1.9773 -1.7156
SMILES: C#CC/C=C/S[C@@H](C=C)C1CC1

25
C9H14FN
H -0.6769 -1.9255 2.4501
F 3.7124 -0.1001 -2.7075
H -0.9093 0.5517 -2.6263
H 1.0755 0.1421 0.9711
C 0.1577 -0.1541 0.4524
C 2.5866 0.1009 -2.1264
C 0.0880 -1.6717 0.4371
H -0.9118 0.5980 2.1976
H 0.9105 -2.0634 -0.1674
H -0.7593 -0.9349 -1.9980
C 0.2265 0.5092 -0.9374
N -0.8957 0.0378 -1.7538
C -1.1361 1.9386 0.4659
C -1.0387 0.5407 1.1177
C -0.0232 1.9795 -0.5916
H -2.1089 2.0680 -0.0016
C 1.5336 0.2955 -1.5846
H -0.8446 -1.9821 -0.0404
H -0.2836 2.5627 -1.4752
H -1.0125 2.7395 1.1928
H -1.9454 -0.0313 0.9225
H 0.1227 -3.3554 1.8057
H 1.0807 -1.9751 2.3371
C 0.1567 -2.2674 1.8372
H 0.8949 2.3967 -0.1773
SMILES: CC[C@@H]1CCC[C@@]1(N)C#CF

25
C8H11N3O2S
C 0.3529 -0.8366 1.2139
O -1.7207 3.7107 -2.6436
H 1.9784 -0.4437 -0.1471
H -0.4371 0.0831 -1.1965
C 0.7680 1.3254 -0.0754
N -0.1565 1.0463 -1.0607
O 1.0804 2.4495 0.2377
H 0.3038 -3.8730 -0.9029
H 1.5634 -2.6331 -0.8251
H -0.2192 0.7123 2.6788
H 0.3087 -2.3460 2.8413
H 2.0391 0.4807 1.3496
C 0.7541 -3.1080 -0.2754
H -1.4602 -0.6132 2.4807
S -0.5481 -1.9314 0.1320
C -2.3066 2.6202 -3.1138
H 1.1392 -3.5661 0.6328
N -1.8552 1.5111 -2.6336
H 1.5590 -1.0317 3.0654
N -0.7413 3.2720 -1.7201
C 1.3699 0.0959 0.5822
C 0.6328 -1.3438 2.6055
C -0.4305 -0.3055 2.3838
H -3.0907 2.7525 -3.8391
C -0.8832 1.9724 -1.7704
SMILES: CSC1(CC(=O)Nc2ncon2)CC1